Calculated positions (nm), relaxed positions (nm), forces (kJ/mol/nm, ±9) and work on the way back, half of force times distance (kJ/mol), a distorted molecule. Atoms in the order of the SMILES, hydrogens last

COC(=O)C[C@H](CC=O)c1cccs1

atom x y z x0 y0 z0 Fx Fy Fz work
C1 0.1631 0.2846 0.2317 0.1631 0.2846 0.2317 0 4 -17 0.0
O2 0.1465 0.1484 0.1901 0.1465 0.1484 0.1901 -7 14 -6 0.0
C3 0.0194 0.1080 0.1823 0.0194 0.1080 0.1823 9 -25 8 0.0
O4 -0.0749 0.1754 0.2164 -0.0749 0.1754 0.2164 0 11 -2 0.0
C5 0.0079 -0.0286 0.1206 0.0079 -0.0286 0.1206 -10 33 19 0.0
C6 -0.0090 -0.0192 -0.0323 -0.0090 -0.0192 -0.0323 -99 36 60 0.0
C7 -0.1284 0.0690 -0.0704 -0.1284 0.0690 -0.0704 10 4 33 0.0
C8 -0.0970 0.2163 -0.0743 -0.0970 0.2163 -0.0743 9 44 -5 0.0
O9 0.0148 0.2621 -0.0765 0.0148 0.2621 -0.0765 -27 -18 6 0.0
C10 -0.0197 -0.1561 -0.0923 -0.0197 -0.1561 -0.0923 1440 -120 -1122 0.0
C11 0.0709 -0.2093 -0.1870 0.0640 -0.2134 -0.1840 -5701 -3070 2660 30.0
C12 0.0240 -0.3446 -0.2220 0.0240 -0.3446 -0.2220 844 1072 -87 0.0
C13 -0.0898 -0.3848 -0.1584 -0.0898 -0.3848 -0.1584 327 289 -79 0.0
S14 -0.1482 -0.2638 -0.0519 -0.1482 -0.2638 -0.0519 286 165 -141 0.0
H15 0.1182 0.3000 0.3294 0.1182 0.3000 0.3294 -1 1 3 0.0
H16 0.2702 0.3008 0.2354 0.2702 0.3008 0.2354 -3 2 1 0.0
H17 0.1166 0.3509 0.1591 0.1166 0.3509 0.1591 9 -15 18 0.0
H18 0.0964 -0.0876 0.1433 0.0964 -0.0876 0.1433 10 1 -2 0.0
H19 -0.0796 -0.0771 0.1638 -0.0796 -0.0771 0.1638 -4 -7 5 0.0
H20 0.0808 0.0268 -0.0738 0.0808 0.0268 -0.0738 -13 -3 8 0.0
H21 -0.2130 0.0536 -0.0031 -0.2130 0.0536 -0.0031 0 1 -5 0.0
H22 -0.1639 0.0432 -0.1707 -0.1639 0.0432 -0.1707 4 -2 -8 0.0
H23 -0.1847 0.2830 -0.0788 -0.1847 0.2830 -0.0788 8 -11 -4 0.0
H24 0.1511 -0.1627 -0.2228 0.1511 -0.1627 -0.2228 2949 1725 -1311 0.0
H25 0.0771 -0.4060 -0.2932 0.0771 -0.4060 -0.2932 -61 -117 -9 0.0
H26 -0.1419 -0.4784 -0.1676 -0.1419 -0.4784 -0.1676 23 -15 -24 0.0

Sum of the work: 30.0 kJ/mol. Energy above the relaxed shape: 29.0 kJ/mol